## Geometry and vibrations, computed (gas phase, Å, at the energy minimum)

### CC(C)(C)[C@H]1C[C@H]2C[C@@H](O)CO[C@@]2(S(C)(=O)=O)C[C@@H]1C(C)(C)C, C18H34O4S

Vibrational wavenumbers, cm⁻¹: 42, 54, 71, 90, 111, 118, 130, 151, 159, 173, 197, 202, 220, 232, 241, 244, 263, 269, 269, 275, 289, 297, 303, 310, 318, 326, 340, 345, 359, 376, 382, 387, 399, 409, 416, 422, 428, 472, 483, 498, 522, 540, 541, 559, 577, 655, 691, 729, 747, 788, 805, 819, 846, 877, 884, 894, 939, 947, 948, 950, 951, 956, 960, 964, 970, 971, 989, 997, 1011, 1026, 1036, 1043, 1052, 1057, 1074, 1104, 1115, 1129, 1150, 1161, 1169, 1178, 1203, 1228, 1233, 1237, 1250, 1257, 1262, 1270, 1275, 1289, 1322, 1328, 1332, 1340, 1346, 1352, 1357, 1371, 1390, 1392, 1394, 1400, 1401, 1401, 1406, 1408, 1416, 1425, 1433, 1433, 1446, 1454, 1465, 1476, 1482, 1484, 1486, 1489, 1493, 1500, 1501, 1501, 1509, 1516, 1517, 1519, 1527, 1530, 1540, 3008, 3015, 3021, 3023, 3026, 3027, 3029, 3030, 3031, 3035, 3047, 3068, 3071, 3073, 3088, 3090, 3093, 3096, 3098, 3101, 3103, 3108, 3115, 3116, 3117, 3124, 3124, 3128, 3133, 3136, 3149, 3172, 3189, 3836
Zero-point energy: 319.6 kcal/mol
Entropy at 298.15 K (vibrations below 60 cm^-1 counted as 60): 667.9 J/(mol K)
Rotational constants (GHz): 0.324, 0.236, 0.166

57
CC(C)(C)[C@H]1C[C@H]2C[C@@H](O)CO[C@@]2(S(C)(=O)=O)C[C@@H]1C(C)(C)C
C -0.5524 -1.8028 3.2629
C 0.4864 -1.0213 2.4577
C 1.4195 -2.0262 1.7781
C 1.2979 -0.1938 3.4607
C -0.1996 -0.0663 1.4329
C 0.8372 0.9200 0.8678
C 0.5649 1.4884 -0.5265
C 1.5993 2.5634 -0.8853
C 2.9851 2.0053 -1.1894
O 3.6896 1.5697 -0.0291
C 2.8985 0.8222 -2.1269
O 1.9082 -0.1423 -1.7491
C 0.5890 0.3171 -1.5108
S -0.1261 0.8052 -3.1386
C 0.2606 -0.5724 -4.1817
O -1.5557 0.8948 -3.0179
O 0.5884 1.9392 -3.6639
C -0.1853 -0.9122 -0.9874
C -0.9949 -0.8028 0.3240
C -2.4939 -0.3670 0.2051
C -3.2177 -0.7761 1.4934
C -2.7304 1.1308 0.0038
C -3.1707 -1.1277 -0.9391
H -1.1733 -2.4377 2.6332
H -1.2075 -1.1304 3.8182
H -0.0468 -2.4479 3.9830
H 1.9391 -2.6126 2.5374
H 0.8645 -2.7257 1.1516
H 2.1749 -1.5400 1.1604
H 1.6750 -0.8407 4.2538
H 2.1545 0.2927 2.9971
H 0.6745 0.5747 3.9233
H -0.9167 0.5164 2.0172
H 0.9412 1.7627 1.5542
H 1.8148 0.4453 0.8255
H -0.4253 1.9415 -0.5577
H 1.2661 3.1205 -1.7587
H 1.6717 3.2724 -0.0557
H 3.5724 2.7760 -1.6996
H 3.6787 2.2838 0.6115
H 2.7103 1.1819 -3.1380
H 3.8359 0.2721 -2.1009
H -0.1143 -0.2815 -5.1605
H -0.2457 -1.4660 -3.8315
H 1.3363 -0.7133 -4.2043
H 0.5963 -1.6546 -0.8275
H -0.8331 -1.3131 -1.7634
H -1.0826 -1.8492 0.6328
H -3.1562 -1.8530 1.6566
H -4.2721 -0.5089 1.4160
H -2.8158 -0.2760 2.3733
H -2.2609 1.7245 0.7901
H -2.3802 1.4713 -0.9667
H -3.8032 1.3272 0.0489
H -4.2503 -0.9798 -0.8864
H -2.9800 -2.2009 -0.8597
H -2.8404 -0.7770 -1.9142

### CC(C)(C)[C@H]1C[C@H]2C[C@H](S(C)(=O)=O)N[C@H]2C1, C12H23NO2S

Vibrational wavenumbers, cm⁻¹: 32, 38, 53, 104, 112, 129, 179, 186, 197, 229, 258, 268, 269, 298, 307, 328, 332, 375, 377, 393, 431, 477, 500, 519, 524, 554, 565, 584, 707, 773, 785, 803, 832, 883, 890, 908, 927, 948, 950, 958, 964, 971, 976, 987, 997, 1031, 1039, 1048, 1056, 1074, 1116, 1134, 1137, 1164, 1181, 1201, 1211, 1240, 1252, 1259, 1280, 1285, 1298, 1303, 1308, 1327, 1346, 1350, 1354, 1361, 1367, 1385, 1392, 1401, 1404, 1430, 1457, 1466, 1480, 1488, 1492, 1493, 1494, 1499, 1506, 1514, 1515, 1526, 2982, 3023, 3025, 3028, 3033, 3044, 3049, 3060, 3063, 3075, 3088, 3096, 3099, 3101, 3103, 3109, 3111, 3114, 3116, 3126, 3170, 3180, 3478
Zero-point energy: 217.0 kcal/mol
Entropy at 298.15 K (vibrations below 60 cm^-1 counted as 60): 540.6 J/(mol K)
Rotational constants (GHz): 1.152, 0.221, 0.218

39
CC(C)(C)[C@H]1C[C@H]2C[C@H](S(C)(=O)=O)N[C@H]2C1
C 2.4770 1.3553 -0.7578
C 1.7050 0.8475 -1.9755
C 1.3210 2.0423 -2.8487
C 2.6153 -0.0752 -2.7864
C 0.4291 0.0794 -1.5876
C 0.6158 -1.1820 -0.7373
C -0.8020 -1.5595 -0.2917
C -0.9078 -2.0567 1.1544
C -1.1942 -0.7543 1.9069
S -1.9308 -1.0523 3.4990
C -2.0552 0.5587 4.2056
O -3.2626 -1.5411 3.2680
O -1.0059 -1.8262 4.2741
N -2.0975 0.0217 1.0646
C -1.6083 -0.2183 -0.3065
C -0.6131 0.8481 -0.7730
H 3.3695 1.8890 -1.0877
H 1.8834 2.0484 -0.1618
H 2.8029 0.5388 -0.1135
H 2.2145 2.5620 -3.1972
H 0.7570 1.7168 -3.7248
H 0.7107 2.7587 -2.2990
H 2.9703 -0.9133 -2.1868
H 2.0880 -0.4763 -3.6540
H 3.4882 0.4715 -3.1459
H -0.0457 -0.2282 -2.5290
H 1.1110 -1.9945 -1.2666
H 1.2243 -0.9432 0.1399
H -1.2337 -2.2800 -0.9846
H -1.7590 -2.7276 1.2804
H -0.0106 -2.5620 1.5053
H -0.2735 -0.1952 2.0934
H -1.0553 0.9477 4.3748
H -2.5798 0.4309 5.1495
H -2.6198 1.1914 3.5273
H -3.0164 -0.4013 1.1617
H -2.4649 -0.2627 -0.9769
H -1.1020 1.6505 -1.3219
H -0.1448 1.2914 0.1092

### CC(C)(C)[C@H]1C[C@@H]2C[C@H](S(C)(=O)=O)N[C@H]2C1, C12H23NO2S

Vibrational wavenumbers, cm⁻¹: 34, 57, 69, 84, 104, 185, 193, 215, 229, 236, 250, 258, 275, 282, 297, 322, 334, 356, 370, 387, 414, 479, 488, 515, 523, 550, 586, 633, 664, 724, 731, 784, 816, 845, 871, 922, 943, 948, 949, 959, 960, 970, 975, 997, 999, 1018, 1028, 1042, 1067, 1098, 1129, 1134, 1150, 1158, 1181, 1193, 1220, 1235, 1259, 1264, 1271, 1292, 1297, 1306, 1317, 1329, 1333, 1342, 1365, 1368, 1381, 1388, 1402, 1404, 1407, 1430, 1456, 1463, 1470, 1485, 1490, 1491, 1496, 1501, 1508, 1514, 1518, 1524, 2983, 3024, 3025, 3027, 3030, 3033, 3042, 3059, 3064, 3067, 3092, 3097, 3100, 3104, 3106, 3107, 3110, 3114, 3117, 3137, 3168, 3188, 3505
Zero-point energy: 217.0 kcal/mol
Entropy at 298.15 K (vibrations below 60 cm^-1 counted as 60): 537.8 J/(mol K)
Rotational constants (GHz): 1.389, 0.213, 0.206

39
CC(C)(C)[C@H]1C[C@@H]2C[C@H](S(C)(=O)=O)N[C@H]2C1
C 2.9999 -1.0470 -0.4561
C 2.8299 0.0952 0.5454
C 3.2409 -0.3940 1.9342
C 3.7527 1.2480 0.1485
C 1.3784 0.6117 0.6001
C 0.7926 1.0807 -0.7810
C -0.3618 0.1210 -1.0041
C -1.6380 0.3834 -1.7864
C -2.6526 -0.5193 -1.0058
S -4.1180 0.4541 -0.6474
C -5.1221 -0.6344 0.3118
O -4.7753 0.7082 -1.8992
O -3.7366 1.5572 0.1896
N -2.0416 -0.9603 0.2596
C -0.8931 -0.0638 0.4016
C 0.3514 -0.4099 1.1835
H 2.7316 -0.7410 -1.4676
H 4.0416 -1.3701 -0.4753
H 2.3937 -1.9136 -0.1907
H 2.6464 -1.2514 2.2501
H 3.1168 0.3967 2.6762
H 4.2890 -0.6960 1.9353
H 3.5187 1.6299 -0.8450
H 4.7927 0.9189 0.1429
H 3.6634 2.0730 0.8572
H 1.3933 1.4757 1.2698
H 0.4248 2.1051 -0.7058
H 1.5346 1.0588 -1.5762
H 0.0469 -0.8504 -1.3127
H -1.9294 1.4319 -1.7110
H -1.6006 0.1118 -2.8374
H -3.0046 -1.3663 -1.5932
H -6.0146 -0.0645 0.5589
H -5.3824 -1.5009 -0.2899
H -4.5730 -0.9135 1.2049
H -1.7108 -1.9111 0.1432
H -1.2845 0.8979 0.7479
H 0.2472 -0.3138 2.2621
H 0.6522 -1.4379 0.9620

### CC(C)(C)[C@H]1C[C@H]2CC[C@H]3CCN[C@@]321, C13H23N

Vibrational wavenumbers, cm⁻¹: 100, 106, 139, 163, 197, 221, 226, 260, 275, 283, 302, 322, 334, 371, 403, 429, 450, 505, 514, 540, 612, 620, 673, 680, 789, 805, 832, 864, 883, 915, 928, 938, 946, 950, 958, 958, 986, 996, 1001, 1024, 1034, 1046, 1060, 1068, 1109, 1129, 1143, 1169, 1182, 1190, 1209, 1229, 1235, 1248, 1251, 1258, 1268, 1293, 1302, 1310, 1312, 1323, 1338, 1352, 1364, 1394, 1397, 1404, 1428, 1443, 1460, 1486, 1489, 1492, 1496, 1497, 1504, 1512, 1515, 1517, 1528, 1534, 2959, 2976, 3021, 3027, 3034, 3036, 3041, 3052, 3071, 3072, 3076, 3089, 3091, 3095, 3099, 3100, 3104, 3113, 3122, 3124, 3132, 3138, 3548
Zero-point energy: 214.6 kcal/mol
Entropy at 298.15 K (vibrations below 60 cm^-1 counted as 60): 460.9 J/(mol K)
Rotational constants (GHz): 0.936, 0.683, 0.547

37
CC(C)(C)[C@H]1C[C@H]2CC[C@H]3CCN[C@@]321
C -0.2689 -2.4799 0.5839
C -0.4139 -1.1266 1.2809
C 0.9199 -0.7214 1.9042
C -1.4338 -1.2865 2.4134
C -0.9950 -0.0871 0.3123
C -1.3538 1.3258 0.8093
C -0.9884 1.9160 -0.5699
C 0.2113 2.8758 -0.4716
C 1.4437 1.9576 -0.2867
C 1.0646 0.8685 -1.2717
C 1.6861 -0.4531 -1.6739
C 0.5470 -0.9879 -2.5822
N -0.6870 -0.2233 -2.2254
C -0.3958 0.5242 -1.0112
H -1.2234 -2.7978 0.1594
H 0.0494 -3.2415 1.2980
H 0.4638 -2.4514 -0.2200
H 0.8333 0.2211 2.4457
H 1.7076 -0.6154 1.1616
H 1.2355 -1.4827 2.6198
H -1.1000 -2.0475 3.1205
H -2.4063 -1.5910 2.0222
H -1.5653 -0.3520 2.9597
H -1.9337 -0.5297 -0.0464
H -2.3826 1.4587 1.1380
H -0.6921 1.6945 1.5945
H -1.8248 2.3048 -1.1460
H 0.3334 3.4398 -1.3979
H 0.0816 3.5932 0.3397
H 1.5231 1.5996 0.7383
H 2.3728 2.4652 -0.5420
H 0.9814 1.4128 -2.2238
H 1.8676 -1.1099 -0.8265
H 2.6179 -0.3473 -2.2271
H 0.3994 -2.0619 -2.4568
H 0.7894 -0.8096 -3.6302
H -1.4638 -0.8544 -2.0919

### CC(C)(C)[C@H]1C[C@H]2CC[C@@H]3CCN[C@]321, C13H23N

Vibrational wavenumbers, cm⁻¹: 70, 108, 143, 184, 195, 223, 244, 261, 279, 288, 298, 328, 348, 381, 399, 443, 461, 490, 532, 561, 585, 619, 641, 727, 753, 808, 838, 849, 869, 882, 890, 899, 938, 945, 950, 961, 969, 983, 1007, 1028, 1039, 1045, 1064, 1068, 1102, 1111, 1157, 1164, 1176, 1184, 1197, 1214, 1220, 1237, 1243, 1256, 1260, 1279, 1290, 1301, 1304, 1318, 1343, 1363, 1395, 1397, 1407, 1417, 1430, 1488, 1489, 1492, 1496, 1502, 1502, 1508, 1509, 1520, 1528, 1533, 1549, 1592, 2949, 2959, 3022, 3024, 3027, 3030, 3036, 3045, 3054, 3056, 3060, 3077, 3092, 3095, 3101, 3104, 3104, 3108, 3109, 3116, 3118, 3123, 3610
Zero-point energy: 214.6 kcal/mol
Entropy at 298.15 K (vibrations below 60 cm^-1 counted as 60): 462.1 J/(mol K)
Rotational constants (GHz): 1.092, 0.582, 0.472

37
CC(C)(C)[C@H]1C[C@H]2CC[C@@H]3CCN[C@]321
C -1.5832 -0.2778 -2.7973
C -0.5929 -0.7522 -1.7257
C 0.8013 -0.8178 -2.3483
C -1.0230 -2.1628 -1.3100
C -0.6038 0.3331 -0.6363
C -1.9279 0.6782 0.1704
C -0.9454 1.3849 1.1347
C -0.5410 2.0862 2.4341
C 0.9880 2.2678 2.0575
C 1.2967 0.8315 1.6101
C 2.4084 -0.0736 1.1185
C 1.5932 -1.4133 1.2121
N 0.1327 -1.0558 1.3502
C 0.0834 0.3192 0.8215
H -1.3440 0.7316 -3.1348
H -2.6033 -0.2732 -2.4115
H -1.5517 -0.9423 -3.6622
H 0.8212 -1.5412 -3.1655
H 1.0925 0.1539 -2.7505
H 1.5492 -1.1168 -1.6144
H -0.2393 -2.7004 -0.7762
H -1.9267 -2.1504 -0.6988
H -1.2454 -2.7460 -2.2051
H -0.3037 1.2481 -1.1531
H -2.3753 -0.2251 0.5851
H -2.6850 1.2790 -0.3302
H -0.6061 2.1735 0.4505
H -1.0410 3.0389 2.6000
H -0.6310 1.4707 3.3299
H 1.0869 3.0343 1.2865
H 1.5907 2.5603 2.9164
H 1.0620 0.3463 2.5659
H 3.2933 -0.1128 1.7516
H 2.7161 0.1424 0.0952
H 1.7682 -2.0429 0.3365
H 1.9012 -1.9772 2.0918
H -0.4148 -1.6979 0.8017

### CC(C)(C)[C@H]1C[C@H]2CC[C@@H]3CCN[C@@]321, C13H23N

Vibrational wavenumbers, cm⁻¹: 61, 80, 127, 156, 196, 206, 237, 261, 270, 282, 294, 310, 330, 363, 384, 400, 435, 503, 528, 550, 614, 636, 642, 697, 791, 810, 825, 844, 878, 908, 931, 942, 949, 953, 956, 962, 987, 1002, 1015, 1038, 1041, 1055, 1071, 1076, 1087, 1107, 1145, 1163, 1168, 1191, 1204, 1228, 1235, 1244, 1247, 1254, 1265, 1293, 1301, 1309, 1321, 1333, 1336, 1352, 1367, 1374, 1392, 1397, 1404, 1429, 1452, 1485, 1487, 1489, 1491, 1493, 1500, 1510, 1511, 1512, 1524, 1532, 2971, 2991, 3019, 3022, 3037, 3041, 3044, 3049, 3065, 3082, 3083, 3083, 3090, 3094, 3097, 3099, 3100, 3103, 3106, 3112, 3122, 3136, 3558
Zero-point energy: 214.2 kcal/mol
Entropy at 298.15 K (vibrations below 60 cm^-1 counted as 60): 470.4 J/(mol K)
Rotational constants (GHz): 1.038, 0.615, 0.516

37
CC(C)(C)[C@H]1C[C@H]2CC[C@@H]3CCN[C@@]321
C -2.3017 -0.9909 -0.4573
C -1.5925 0.2147 -1.0730
C -1.9406 1.4776 -0.2831
C -2.0964 0.4106 -2.5048
C -0.0877 -0.0655 -1.1435
C 0.9333 1.0580 -1.4364
C 1.9592 0.3329 -0.5346
C 2.5484 1.1391 0.6119
C 1.3659 1.3247 1.5746
C 0.5825 0.0141 1.4791
C 1.1339 -1.1181 2.3520
C 0.7244 -2.3613 1.5828
N 1.0027 -1.9731 0.1993
C 0.7964 -0.5334 0.0474
H -1.9782 -1.1642 0.5695
H -3.3819 -0.8356 -0.4485
H -2.0989 -1.8963 -1.0333
H -1.5066 2.3632 -0.7470
H -1.6006 1.4362 0.7491
H -3.0235 1.6123 -0.2705
H -1.9279 -0.4851 -3.1048
H -1.5811 1.2433 -2.9863
H -3.1659 0.6271 -2.5109
H 0.0527 -0.8374 -1.9107
H 1.2125 1.2064 -2.4774
H 0.6338 2.0174 -1.0158
H 2.6839 -0.2521 -1.0967
H 2.9763 2.0892 0.2900
H 3.3430 0.5695 1.0976
H 0.7435 2.1597 1.2482
H 1.6834 1.5389 2.5956
H -0.4717 0.1464 1.7176
H 2.2231 -1.0611 2.4003
H 0.7415 -1.0907 3.3674
H 1.2984 -3.2445 1.8605
H -0.3381 -2.5750 1.7587
H 0.4545 -2.4969 -0.4669